**Bond dissociation enthalpies of C=CC(F)OC=CS, calculated (gas phase, 298.15 K, ±1.9 kJ/mol)**

{"bond": "C-H", "radicals_formed": "C=[C]C(F)OC=CS + hydrogen atom ([H])", "bond_dissociation_enthalpy_kj_per_mol": 468}
{"bond": "C-H", "radicals_formed": "[CH]=CC(F)OC=CS + hydrogen atom ([H])", "bond_dissociation_enthalpy_kj_per_mol": 468}
{"bond": "C-H", "radicals_formed": "C=CC(F)O[C]=CS + hydrogen atom ([H])", "bond_dissociation_enthalpy_kj_per_mol": 463}
{"bond": "C-H", "radicals_formed": "C=CC(F)OC=[C]S + hydrogen atom ([H])", "bond_dissociation_enthalpy_kj_per_mol": 445}
{"bond": "C-C", "radicals_formed": "vinyl radical ([CH]=C) + F[CH]OC=CS", "bond_dissociation_enthalpy_kj_per_mol": 432}
{"bond": "C-F", "radicals_formed": "C=C[CH]OC=CS + fluorine atom ([F])", "bond_dissociation_enthalpy_kj_per_mol": 428}
{"bond": "C-O", "radicals_formed": "C=CC([O])F + [CH]=CS", "bond_dissociation_enthalpy_kj_per_mol": 413}
{"bond": "C-S", "radicals_formed": "[CH]=COC(F)C=C + sulfanyl radical ([SH])", "bond_dissociation_enthalpy_kj_per_mol": 372}
{"bond": "C-H", "radicals_formed": "C=C[C](F)OC=CS + hydrogen atom ([H])", "bond_dissociation_enthalpy_kj_per_mol": 369}
{"bond": "S-H", "radicals_formed": "C=CC(F)OC=C[S] + hydrogen atom ([H])", "bond_dissociation_enthalpy_kj_per_mol": 325}
{"bond": "C-O", "radicals_formed": "C=C[CH]F + [O]C=CS", "bond_dissociation_enthalpy_kj_per_mol": 190}